Reaction thermochemistry, calculated (gas phase, 298.15 K, from a machine-learned potential, ±0.5 kcal/mol):

{"reaction": "ClCN=CCC1CC1 + hydrogen, [H][H] -> CCCCC=NCCl", "reaction_enthalpy_kcal_per_mol": -33.7, "delta_g_kcal_per_mol": -25.5}
{"reaction": "ClCN=CCC1CC1 + hydrogen, [H][H] -> CC(C)CC=NCCl", "reaction_enthalpy_kcal_per_mol": -38.2, "delta_g_kcal_per_mol": -30.2}
{"reaction": "ClCN=CCC1CC1 + methane, C -> methylcyclopropane, CC1CC1 + CC=NCCl", "reaction_enthalpy_kcal_per_mol": 2.4, "delta_g_kcal_per_mol": 0.3}
{"reaction": "ClCN=CCC1CC1 + chlorine, ClCl -> ClCN=CCC1(Cl)CC1 + hydrogen chloride, Cl", "reaction_enthalpy_kcal_per_mol": -30.0, "delta_g_kcal_per_mol": -29.1}
{"reaction": "ClCN=CCC1CC1 + water, O -> OCN=CCC1CC1 + hydrogen chloride, Cl", "reaction_enthalpy_kcal_per_mol": 2.2, "delta_g_kcal_per_mol": 2.6}
{"reaction": "ClCN=CCC1CC1 + chlorine, ClCl -> ClCN=CC(Cl)C1CC1 + hydrogen chloride, Cl", "reaction_enthalpy_kcal_per_mol": -29.5, "delta_g_kcal_per_mol": -28.9}
{"reaction": "ClCN=CCC1CC1 + methane, C -> C=NCCl + ethylcyclopropane, CCC1CC1", "reaction_enthalpy_kcal_per_mol": 8.7, "delta_g_kcal_per_mol": 6.9}
{"reaction": "ClCN=CCC1CC1 + hydrogen, [H][H] -> ClCNCCC1CC1", "reaction_enthalpy_kcal_per_mol": -26.7, "delta_g_kcal_per_mol": -17.5}
{"reaction": "FC(F)(F)CN=CCS + methane, C -> CC(F)(F)F + CN=CCS", "reaction_enthalpy_kcal_per_mol": 0.2, "delta_g_kcal_per_mol": -1.5}
{"reaction": "FC(F)(F)CN=CCS + hydrogen, [H][H] -> FC(F)(F)CNCCS", "reaction_enthalpy_kcal_per_mol": -21.4, "delta_g_kcal_per_mol": -12.4}
{"reaction": "FC(F)(F)CN=CCS + chlorine, ClCl -> FC(F)(F)CN=CC(S)Cl + hydrogen chloride, Cl", "reaction_enthalpy_kcal_per_mol": -25.6, "delta_g_kcal_per_mol": -25.0}
{"reaction": "FC(F)(F)CN=CCS + methane, C -> C=NCC(F)(F)F + CCS", "reaction_enthalpy_kcal_per_mol": 8.4, "delta_g_kcal_per_mol": 6.2}
{"reaction": "FC(F)(F)CN=CCS + chlorine, ClCl -> FC(F)(F)C(Cl)N=CCS + hydrogen chloride, Cl", "reaction_enthalpy_kcal_per_mol": -27.1, "delta_g_kcal_per_mol": -26.2}
{"reaction": "FCC=NCBr + methane, C -> CC=NCBr + fluoromethane, CF", "reaction_enthalpy_kcal_per_mol": 1.8, "delta_g_kcal_per_mol": 0.7}
{"reaction": "FCC=NCBr + chlorine, ClCl -> FCC=NC(Cl)Br + hydrogen chloride, Cl", "reaction_enthalpy_kcal_per_mol": -27.4, "delta_g_kcal_per_mol": -26.9}
{"reaction": "FCC=NCBr + ammonia, N -> NCN=CCF + hydrogen bromide, Br", "reaction_enthalpy_kcal_per_mol": 0.5, "delta_g_kcal_per_mol": 1.0}
{"reaction": "FCC=NCBr + chlorine, ClCl -> FC(Cl)C=NCBr + hydrogen chloride, Cl", "reaction_enthalpy_kcal_per_mol": -29.6, "delta_g_kcal_per_mol": -28.8}
{"reaction": "FCC=NCBr + hydrogen, [H][H] -> FCCNCBr", "reaction_enthalpy_kcal_per_mol": -30.1, "delta_g_kcal_per_mol": -21.0}
{"reaction": "FCC=NCBr + hydrogen chloride, Cl -> FCC=NCCl + hydrogen bromide, Br", "reaction_enthalpy_kcal_per_mol": 2.1, "delta_g_kcal_per_mol": 2.0}
{"reaction": "FCC=NCBr + methane, C -> C=NCBr + CCF", "reaction_enthalpy_kcal_per_mol": 4.7, "delta_g_kcal_per_mol": 3.1}
{"reaction": "FCC=NCF + methane, C -> C=NCF + CCF", "reaction_enthalpy_kcal_per_mol": 4.3, "delta_g_kcal_per_mol": 2.9}
{"reaction": "FCC=NCF + methane, C -> CC=NCF + fluoromethane, CF", "reaction_enthalpy_kcal_per_mol": 2.2, "delta_g_kcal_per_mol": 1.2}
{"reaction": "FCC=NCF + chlorine, ClCl -> FCC=NC(F)Cl + hydrogen chloride, Cl", "reaction_enthalpy_kcal_per_mol": -28.5, "delta_g_kcal_per_mol": -28.0}
{"reaction": "FCC=NCF + hydrogen, [H][H] -> FCCNCF", "reaction_enthalpy_kcal_per_mol": -25.5, "delta_g_kcal_per_mol": -16.7}
{"reaction": "FCC=NCF + chlorine, ClCl -> FCN=CC(F)Cl + hydrogen chloride, Cl", "reaction_enthalpy_kcal_per_mol": -30.0, "delta_g_kcal_per_mol": -29.4}
{"reaction": "FCN=CCC(F)(F)F + chlorine, ClCl -> FCN=CC(Cl)C(F)(F)F + hydrogen chloride, Cl", "reaction_enthalpy_kcal_per_mol": -23.5, "delta_g_kcal_per_mol": -22.9}
{"reaction": "FCN=CCC(F)(F)F + chlorine, ClCl -> FC(Cl)N=CCC(F)(F)F + hydrogen chloride, Cl", "reaction_enthalpy_kcal_per_mol": -28.4, "delta_g_kcal_per_mol": -27.7}
{"reaction": "FCN=CCC(F)(F)F + hydrogen, [H][H] -> FCNCCC(F)(F)F", "reaction_enthalpy_kcal_per_mol": -24.9, "delta_g_kcal_per_mol": -15.9}
{"reaction": "FCN=CCC(F)(F)F + methane, C -> C=NCF + CCC(F)(F)F", "reaction_enthalpy_kcal_per_mol": 5.1, "delta_g_kcal_per_mol": 3.4}
{"reaction": "FCN=CCC(F)(F)F + methane, C -> CC(F)(F)F + CC=NCF", "reaction_enthalpy_kcal_per_mol": -1.0, "delta_g_kcal_per_mol": -2.3}
{"reaction": "N#CCC=NCCO -> N#CCC=NCC=O + hydrogen, [H][H]", "reaction_enthalpy_kcal_per_mol": 20.3, "delta_g_kcal_per_mol": 11.1}
{"reaction": "N#CCC=NCCO -> C=CN=CCC#N + water, O", "reaction_enthalpy_kcal_per_mol": 6.6, "delta_g_kcal_per_mol": -4.6}
{"reaction": "N#CCC=NCCO + chlorine, ClCl -> N#CC(Cl)C=NCCO + hydrogen chloride, Cl", "reaction_enthalpy_kcal_per_mol": -21.8, "delta_g_kcal_per_mol": -21.7}
{"reaction": "N#CCC=NCCO + water, O -> NC(=O)CC=NCCO", "reaction_enthalpy_kcal_per_mol": -20.2, "delta_g_kcal_per_mol": -8.5}
{"reaction": "N#CCC=NCCO + hydrogen, [H][H] -> N#CCCNCCO", "reaction_enthalpy_kcal_per_mol": -22.9, "delta_g_kcal_per_mol": -14.1}
{"reaction": "N#CCC=NCCO + chlorine, ClCl -> N#CCC=NC(Cl)CO + hydrogen chloride, Cl", "reaction_enthalpy_kcal_per_mol": -29.4, "delta_g_kcal_per_mol": -28.9}
{"reaction": "N#CCC=NCCO + methane, C -> acetonitrile, CC#N + CC=NCCO", "reaction_enthalpy_kcal_per_mol": -1.3, "delta_g_kcal_per_mol": -2.6}
{"reaction": "N#CCC=NCCO + methane, C -> hydrogen cyanide, C#N + CCC=NCCO", "reaction_enthalpy_kcal_per_mol": 6.8, "delta_g_kcal_per_mol": 6.4}
{"reaction": "N#CCC=NCCl + water, O -> N#CCC=NCO + hydrogen chloride, Cl", "reaction_enthalpy_kcal_per_mol": 0.5, "delta_g_kcal_per_mol": 1.1}
{"reaction": "N#CCC=NCCl + water, O -> NC(=O)CC=NCCl", "reaction_enthalpy_kcal_per_mol": -20.6, "delta_g_kcal_per_mol": -9.0}
{"reaction": "N#CCC=NCCl + chlorine, ClCl -> N#CCC=NC(Cl)Cl + hydrogen chloride, Cl", "reaction_enthalpy_kcal_per_mol": -27.7, "delta_g_kcal_per_mol": -27.0}
{"reaction": "N#CCC=NCCl + chlorine, ClCl -> N#CC(Cl)C=NCCl + hydrogen chloride, Cl", "reaction_enthalpy_kcal_per_mol": -21.7, "delta_g_kcal_per_mol": -21.2}
{"reaction": "N#CCC=NCCl + methane, C -> C=NCCl + CCC#N", "reaction_enthalpy_kcal_per_mol": 5.4, "delta_g_kcal_per_mol": 3.6}
{"reaction": "N#CCC=NCCl + hydrogen, [H][H] -> N#CCCNCCl", "reaction_enthalpy_kcal_per_mol": -28.9, "delta_g_kcal_per_mol": -19.8}
{"reaction": "N#CCC=NCCl + methane, C -> hydrogen cyanide, C#N + CCC=NCCl", "reaction_enthalpy_kcal_per_mol": 6.2, "delta_g_kcal_per_mol": 5.8}
{"reaction": "N#CCC=NCN + hydrogen, [H][H] -> N#CCCNCN", "reaction_enthalpy_kcal_per_mol": -22.7, "delta_g_kcal_per_mol": -13.7}
{"reaction": "N#CCC=NCN + chlorine, ClCl -> N#CC(Cl)C=NCN + hydrogen chloride, Cl", "reaction_enthalpy_kcal_per_mol": -22.5, "delta_g_kcal_per_mol": -22.0}
{"reaction": "N#CCC=NCN + chlorine, ClCl -> N#CCC=NC(N)Cl + hydrogen chloride, Cl", "reaction_enthalpy_kcal_per_mol": -32.9, "delta_g_kcal_per_mol": -32.3}
{"reaction": "N#CCC=NCN + water, O -> NCN=CCC(N)=O", "reaction_enthalpy_kcal_per_mol": -20.1, "delta_g_kcal_per_mol": -8.5}
{"reaction": "N#CCC=NCN + methane, C -> hydrogen cyanide, C#N + CCC=NCN", "reaction_enthalpy_kcal_per_mol": 7.8, "delta_g_kcal_per_mol": 7.3}
{"reaction": "N#CCC=NCN + methane, C -> acetonitrile, CC#N + CC=NCN", "reaction_enthalpy_kcal_per_mol": -0.8, "delta_g_kcal_per_mol": -1.9}